Computed positions (Å), a relaxed molecule. Atoms in no particular order

Positions:
H1 1.550 3.328 0.360
H2 2.075 -0.425 2.054
O3 1.548 -3.136 0.513
H4 -1.657 -2.293 -0.311
C5 2.255 -2.157 -0.243
C6 0.523 -0.426 0.469
H7 0.009 -1.216 1.020
H8 -3.330 1.234 -0.023
C9 0.875 2.549 0.720
H10 -2.681 -1.194 0.632
C11 1.261 -1.109 -0.692
C12 1.640 1.551 1.537
H13 2.164 -3.819 0.777
C14 -2.380 -1.482 -0.377
H15 -0.571 2.583 -0.880
C16 -0.527 0.597 0.003
H17 -3.253 -1.853 -0.913
C18 -3.058 1.125 -1.075
C19 1.488 0.230 1.421
H20 -1.151 0.834 0.874
H21 3.044 -1.704 0.364
H22 2.722 -2.614 -1.119
C23 0.154 1.889 -0.452
H24 -2.791 2.102 -1.477
H25 0.539 -1.587 -1.358
H26 1.794 -0.363 -1.286
H27 0.871 1.659 -1.244
H28 0.148 3.055 1.364
H29 2.338 1.940 2.270
P30 -1.670 -0.060 -1.302
H31 -3.925 0.765 -1.628

Bonds of each atom but hydrogen, with their lengths:
O3: C5 1.425, H13 0.957
C5: O3 1.425, C11 1.513, H21 1.094, H22 1.093
C6: H7 1.092, C11 1.536, C16 1.538, C19 1.506
C9: H1 1.092, C12 1.500, C23 1.526, H28 1.095
C11: C5 1.513, C6 1.536, H25 1.092, H26 1.092
C12: C9 1.500, C19 1.335, H29 1.084
C14: H4 1.088, H10 1.092, H17 1.090, P30 1.839
C16: C6 1.538, H20 1.097, C23 1.530, P30 1.855
C18: H8 1.092, H24 1.090, P30 1.839, H31 1.090
C19: H2 1.084, C6 1.506, C12 1.335
C23: C9 1.526, H15 1.091, C16 1.530, H27 1.093
P30: C14 1.839, C16 1.855, C18 1.839

Double bond: C12=C19

SMILES: CP(C)[C@@H]1CCC=C[C@@H]1CCO

Atoms in the order of the SMILES: C14, P30, C18, C16, C23, C9, C12, C19, C6, C11, C5, O3